# Conformers, calculated (gas phase, atoms numbered as in the SMILES, hydrogens last, from a machine-learned potential, ±0.1 kcal/mol)

## C1CS[C@@H]2NCC[C@H]2CN1

conformer	shape	ΔE (kcal/mol)
1	differs in other angles	0.00
2	differs in other angles	0.70
3	differs in other angles	2.83

## Cc1c(NC(=O)Nc2cnccn2)ccc2c(F)c[nH]c12

conformer	shape	ΔE (kcal/mol)
1	C2-C3-N4-C5 60°; C3-N4-C5-O6 -9°; N4-C5-N7-C8 -9°; C5-N7-C8-C9 -176°; hydrogen bond N4-H···N13 1.92 Å	0.00
2	C2-C3-N4-C5 -180°; C3-N4-C5-O6 0°; N4-C5-N7-C8 0°; C5-N7-C8-C9 -180°; hydrogen bond N4-H···N13 1.88 Å	0.37
3	C2-C3-N4-C5 72°; C3-N4-C5-O6 175°; N4-C5-N7-C8 -174°; C5-N7-C8-C9 -3°	1.12

## C#Cc1cc(C(=O)Oc2noc(C(F)(F)F)c2NN)co1

conformer	shape	ΔE (kcal/mol)
1	C4-C5-C6-O7 0°; C5-C6-O8-C9 177°; C6-O8-C9-N10 -131°; O11-C12-C13-F14 -122°; C12-C17-N18-N19 12°; hydrogen bond N18-H···O7 2.11 Å	0.00
2	C4-C5-C6-O7 -2°; C5-C6-O8-C9 172°; C6-O8-C9-N10 127°; O11-C12-C13-F14 177°; C12-C17-N18-N19 148°	0.70
3	C4-C5-C6-O7 177°; C5-C6-O8-C9 171°; C6-O8-C9-N10 127°; O11-C12-C13-F14 56°; C12-C17-N18-N19 149°	1.07
4	C4-C5-C6-O7 -178°; C5-C6-O8-C9 -175°; C6-O8-C9-N10 95°; O11-C12-C13-F14 65°; C12-C17-N18-N19 -137°	1.08
5	C4-C5-C6-O7 3°; C5-C6-O8-C9 -178°; C6-O8-C9-N10 103°; O11-C12-C13-F14 -14°; C12-C17-N18-N19 29°	1.71

## CC(=O)Cc1cccc([S@@](C)=O)c1

conformer	shape	ΔE (kcal/mol)
1	C1-C2-C4-C5 80°; C2-C4-C5-C6 73°; C8-C9-S10-C11 79°	0.00
2	C1-C2-C4-C5 -80°; C2-C4-C5-C6 -70°; C8-C9-S10-C11 76°	0.12
3	C1-C2-C4-C5 -162°; C2-C4-C5-C6 113°; C8-C9-S10-C11 -104°	0.43
4	C1-C2-C4-C5 -60°; C2-C4-C5-C6 -66°; C8-C9-S10-C11 -104°	0.68
5	C1-C2-C4-C5 -172°; C2-C4-C5-C6 -87°; C8-C9-S10-C11 80°	0.73